**Geometry, calculated (isolated molecules, Å, at the energy minimum)**

20
C7H8F2O3
C -0.103 1.454 1.144
H -1.677 2.775 0.725
C -1.338 1.750 0.750
O -0.460 -0.921 0.733
H 1.398 -0.022 0.702
C -0.010 -0.911 -2.932
C -0.489 -1.137 -0.591
H 0.811 0.376 -1.360
O -0.714 -1.815 -3.313
O 0.724 -0.160 -3.783
H 0.547 -0.509 -4.665
C 0.440 0.058 1.224
C 0.173 -0.472 -1.546
H -0.232 -0.426 3.243
H -2.030 0.982 0.436
H -1.143 -1.959 -0.846
H 0.582 2.232 1.453
C 0.688 -0.345 2.668
F 1.335 -1.530 2.711
F 1.494 0.579 3.247

Structure: C=C[C@H](O/C=C/C(=O)O)C(F)F

20
C7H8F2O3
O -0.409 1.947 -1.864
O 0.087 -0.057 -0.003
H 1.813 -1.096 -0.454
O 1.054 1.965 -3.564
C 1.154 -0.300 -0.778
C 1.409 0.389 -1.898
C -0.823 -2.068 0.880
H -1.083 1.712 1.006
C -1.205 1.248 1.974
F -0.124 -2.839 0.008
H 2.285 0.124 -2.467
H -0.870 -0.445 3.183
C -0.035 -0.807 1.191
H 0.950 -1.118 1.556
H -1.713 1.800 2.751
H -1.800 -1.856 0.450
F -0.979 -2.789 2.017
H 0.459 2.681 -3.816
C -0.742 0.024 2.217
C 0.574 1.486 -2.390

Structure: C=C[C@H](O/C=C\C(=O)O)C(F)F